Computed conformers (gas phase, atoms numbered as in the SMILES, hydrogens last, ±0.4 kJ/mol)

**CC[C@@H](O)[C@H]1CNCO1**

conformer: shape, relative energy (kJ/mol)
1: C1-C2-C3-O4 60°; C2-C3-O4-H16 168°; C2-C3-C5-C6 69°; hydrogen bond O4-H···O9 2.24 Å, 0.0
2: C1-C2-C3-O4 59°; C2-C3-O4-H16 70°; C2-C3-C5-C6 172°, 2.7
3: C1-C2-C3-O4 -63°; C2-C3-O4-H16 171°; C2-C3-C5-C6 67°; hydrogen bond O4-H···O9 2.27 Å, 3.5
4: C1-C2-C3-O4 -62°; C2-C3-O4-H16 76°; C2-C3-C5-C6 169°; hydrogen bond O4-H···O9 2.22 Å, 5.2
5: C1-C2-C3-O4 169°; C2-C3-O4-H16 166°; C2-C3-C5-C6 77°; hydrogen bond O4-H···O9 2.13 Å, 6.1

**CC[C@@H](O)CCOC(=O)[C@@]1(Br)CNCCC[C@H]1N(C)C**

1: C1-C2-C3-O4 65°; C2-C3-O4-H27 -156°; C2-C3-C5-C6 -180°; C3-C5-C6-O7 -66°; C5-C6-O7-C8 94°; hydrogen bond O4-H···O9 1.99 Å, 0.0
2: C1-C2-C3-O4 167°; C2-C3-O4-H27 179°; C2-C3-C5-C6 165°; C3-C5-C6-O7 61°; C5-C6-O7-C8 -177°, 6.7
3: C1-C2-C3-O4 -58°; C2-C3-O4-H27 -155°; C2-C3-C5-C6 -179°; C3-C5-C6-O7 -68°; C5-C6-O7-C8 95°; hydrogen bond O4-H···O9 2.02 Å, 7.9
4: C1-C2-C3-O4 -62°; C2-C3-O4-H27 -58°; C2-C3-C5-C6 176°; C3-C5-C6-O7 -178°; C5-C6-O7-C8 81°, 17.6
5: C1-C2-C3-O4 178°; C2-C3-O4-H27 169°; C2-C3-C5-C6 -59°; C3-C5-C6-O7 -170°; C5-C6-O7-C8 79°, 22.3

**CC[C@@H](O)Cc1nccnn1**

1: C1-C2-C3-O4 171°; C2-C3-O4-H18 -175°; C2-C3-C5-C6 176°; C3-C5-C6-N7 -164°; hydrogen bond O4-H···N11 2.06 Å, 0.0
2: C1-C2-C3-O4 60°; C2-C3-O4-H18 171°; C2-C3-C5-C6 171°; C3-C5-C6-N7 46°; hydrogen bond O4-H···N7 2.04 Å, 0.1
3: C1-C2-C3-O4 60°; C2-C3-O4-H18 80°; C2-C3-C5-C6 -56°; C3-C5-C6-N7 128°; hydrogen bond O4-H···N11 2.05 Å, 1.2
4: C1-C2-C3-O4 176°; C2-C3-O4-H18 80°; C2-C3-C5-C6 -53°; C3-C5-C6-N7 124°; hydrogen bond O4-H···N11 2.08 Å, 1.4
5: C1-C2-C3-O4 170°; C2-C3-O4-H18 168°; C2-C3-C5-C6 171°; C3-C5-C6-N7 52°; hydrogen bond O4-H···N7 2.04 Å, 2.5